Conformers (calculated, isolated molecules, atoms numbered as in the SMILES, hydrogens last, ±0.004 eV):

N#CC/C=C\C=N/O

conformer,shape,ΔE (eV)
1,C2-C3-C4-C5 -129°; C4-C5-C6-N7 -177°; C6-N7-O8-H14 -180°,0.000
2,C2-C3-C4-C5 139°; C4-C5-C6-N7 53°; C6-N7-O8-H14 175°,0.065

C#C[C@@H](C=C)S/C=C\P(C)C

conformer,shape,ΔE (eV)
1,C2-C3-C4-C5 5°; C2-C3-S6-C7 -62°; C3-S6-C7-C8 -176°; C7-C8-P9-C10 -127°,0.000
2,C2-C3-C4-C5 5°; C2-C3-S6-C7 -63°; C3-S6-C7-C8 175°; C7-C8-P9-C10 129°,0.001
3,C2-C3-C4-C5 5°; C2-C3-S6-C7 -63°; C3-S6-C7-C8 -178°; C7-C8-P9-C10 168°,0.013
4,C2-C3-C4-C5 -126°; C2-C3-S6-C7 172°; C3-S6-C7-C8 -178°; C7-C8-P9-C10 130°,0.046
5,C2-C3-C4-C5 5°; C2-C3-S6-C7 67°; C3-S6-C7-C8 179°; C7-C8-P9-C10 178°,0.067

O=C(OC1CCCCC1)[C@@H]1CCCCNC1

conformer,shape,ΔE (eV)
1,O1-C2-O3-C4 2°; C2-O3-C4-C5 -158°; O1-C2-C10-C11 13°; O3 on C4 equatorial,0.000
2,O1-C2-O3-C4 -2°; C2-O3-C4-C5 157°; O1-C2-C10-C11 92°; O3 on C4 equatorial,0.003
3,O1-C2-O3-C4 0°; C2-O3-C4-C5 -154°; O1-C2-C10-C11 93°; O3 on C4 equatorial,0.010
4,O1-C2-O3-C4 1°; C2-O3-C4-C5 82°; O1-C2-C10-C11 -141°; O3 on C4 equatorial,0.034
5,O1-C2-O3-C4 3°; C2-O3-C4-C5 63°; O1-C2-C10-C11 14°; O3 on C4 equatorial,0.117

CC(C)(C)c1ncncc1OC(F)(F)F

conformer,shape,ΔE (eV)
1,C1-C2-C5-N6 -1°; C9-C10-O11-C12 53°; C10-O11-C12-F13 -78°,0.000
2,C1-C2-C5-N6 49°; C9-C10-O11-C12 80°; C10-O11-C12-F13 53°,0.032

CC(C)c1ccccc1/C=N\O

conformer,shape,ΔE (eV)
1,C1-C2-C4-C5 60°; C8-C9-C10-N11 -119°; C10-N11-O12-H25 178°,0.000
2,C1-C2-C4-C5 49°; C8-C9-C10-N11 -46°; C10-N11-O12-H25 -177°,0.015
3,C1-C2-C4-C5 -126°; C8-C9-C10-N11 49°; C10-N11-O12-H25 176°,0.079

C=CN1C[C@@](F)(NO)[C@](S)(C=C)C1

conformer,shape,ΔE (eV)
1,C1-C2-N3-C4 -158°; C4-C5-N7-O8 -65°; C5-N7-O8-H20 128°; C5-C9-S10-H21 -88°; C5-C9-C11-C12 -110°,0.000
2,C1-C2-N3-C4 -12°; C4-C5-N7-O8 171°; C5-N7-O8-H20 113°; C5-C9-S10-H21 -86°; C5-C9-C11-C12 -128°,0.002
3,C1-C2-N3-C4 160°; C4-C5-N7-O8 -57°; C5-N7-O8-H20 126°; C5-C9-S10-H21 157°; C5-C9-C11-C12 120°,0.015
4,C1-C2-N3-C4 -10°; C4-C5-N7-O8 -174°; C5-N7-O8-H20 50°; C5-C9-S10-H21 -64°; C5-C9-C11-C12 138°,0.076
5,C1-C2-N3-C4 -10°; C4-C5-N7-O8 -56°; C5-N7-O8-H20 125°; C5-C9-S10-H21 167°; C5-C9-C11-C12 -125°,0.082